Tautomeric equilibria (calculated, isolated molecules, 298.15 K, ±1 to 3 kJ/mol)

tautomer A	tautomer B	ΔH (A to B) (kJ/mol)	ΔG (A to B) (kJ/mol)	B at equilibrium (%)
SC=C1CC1	S=CC1CC1	-48	-46	>99
CN(CC1CC1)C(O)=CC(=N)O	CN(CC1CC1)C(=O)CC(N)=O	-113	-116	>99
CN(CC1CC1)C(O)=CC(N)=O	CN(CC1CC1)C(=O)CC(N)=O	-30	-32	>99
CN(CC1CC1)C(=O)CC(=N)O	CN(CC1CC1)C(=O)CC(N)=O	-58	-58	>99
CN(CC1CC1)C(=O)C=C(N)O	CN(CC1CC1)C(=O)CC(N)=O	-33	-35	>99
COC1(F)SC1=[N+]([O-])O	COC1(F)SC1[N+](=O)[O-]	-97	-92	>99
CN=C1C=C(B(O)O)C=CC1C(=O)O	CNc1cc(B(O)O)ccc1C(=O)O	-141	-138	>99
CN=C1CC(B(O)O)=CC=C1C(=O)O	CNc1cc(B(O)O)ccc1C(=O)O	-101	-101	>99
C=C(O)c1nc(S(C)(=O)=O)cs1	CC(=O)c1nc(S(C)(=O)=O)cs1	-40	-43	>99
C=C(Nc1ccco1)C(O)O	CC(Nc1ccco1)C(=O)O	-101	-102	>99
CC(N=C1CC=CO1)=C(O)O	CC(Nc1ccco1)C(=O)O	-93	-93	>99
CC(=Nc1ccco1)C(O)O	CC(Nc1ccco1)C(=O)O	-71	-71	>99
CC(N=C1CC=CO1)C(=O)O	CC(Nc1ccco1)C(=O)O	-10	-10	99